## Conformers, calculated (gas phase, atoms numbered as in the SMILES, hydrogens last, ±0.4 kJ/mol)

### CO[C@H](Cl)CBr

conformer,shape,energy above the lowest (kJ/mol)
1,C1-O2-C3-Cl4 -73°; O2-C3-C5-Br6 -69°,0.0
2,C1-O2-C3-Cl4 -69°; O2-C3-C5-Br6 -171°,5.3
3,C1-O2-C3-Cl4 71°; O2-C3-C5-Br6 -58°,6.2
4,C1-O2-C3-Cl4 -68°; O2-C3-C5-Br6 59°,9.2
5,C1-O2-C3-Cl4 66°; O2-C3-C5-Br6 -164°,14.2

### CO[C@H](Cl)CCC(C)=O

conformer,shape,energy above the lowest (kJ/mol)
1,C1-O2-C3-Cl4 -71°; O2-C3-C5-C6 -180°; C3-C5-C6-C7 66°; C5-C6-C7-C8 -175°,0.0
2,C1-O2-C3-Cl4 -70°; O2-C3-C5-C6 -57°; C3-C5-C6-C7 -67°; C5-C6-C7-C8 177°,1.1
3,C1-O2-C3-Cl4 -69°; O2-C3-C5-C6 56°; C3-C5-C6-C7 -179°; C5-C6-C7-C8 180°,2.2
4,C1-O2-C3-Cl4 -69°; O2-C3-C5-C6 -179°; C3-C5-C6-C7 173°; C5-C6-C7-C8 175°,5.5
5,C1-O2-C3-Cl4 -79°; O2-C3-C5-C6 -73°; C3-C5-C6-C7 56°; C5-C6-C7-C8 68°,6.4

### CO[C@H](Cl)Cc1ccc(C)cc1

conformer,shape,energy above the lowest (kJ/mol)
1,C1-O2-C3-Cl4 -71°; O2-C3-C5-C6 -70°; C3-C5-C6-C7 83°,0.0
2,C1-O2-C3-Cl4 -68°; O2-C3-C5-C6 -172°; C3-C5-C6-C7 -99°,1.8
3,C1-O2-C3-Cl4 -67°; O2-C3-C5-C6 61°; C3-C5-C6-C7 -79°,4.5
4,C1-O2-C3-Cl4 69°; O2-C3-C5-C6 -163°; C3-C5-C6-C7 -97°,9.8
5,C1-O2-C3-Cl4 69°; O2-C3-C5-C6 -58°; C3-C5-C6-C7 -65°,10.2

### CO[C@H](Cl)Cc1ccncc1

conformer,shape,energy above the lowest (kJ/mol)
1,C1-O2-C3-Cl4 -71°; O2-C3-C5-C6 -69°; C3-C5-C6-C7 -97°,0.0
2,C1-O2-C3-Cl4 -68°; O2-C3-C5-C6 -173°; C3-C5-C6-C7 -98°,1.8
3,C1-O2-C3-Cl4 -67°; O2-C3-C5-C6 61°; C3-C5-C6-C7 101°,3.2
4,C1-O2-C3-Cl4 69°; O2-C3-C5-C6 -165°; C3-C5-C6-C7 -97°,10.3
5,C1-O2-C3-Cl4 72°; O2-C3-C5-C6 -61°; C3-C5-C6-C7 -174°,13.2

### COC[C@H](C)Cl

conformer,shape,energy above the lowest (kJ/mol)
1,C1-O2-C3-C4 -180°; O2-C3-C4-C5 -63°,0.0
2,C1-O2-C3-C4 -81°; O2-C3-C4-C5 -60°,4.3
3,C1-O2-C3-C4 -176°; O2-C3-C4-C5 -170°,4.8
4,C1-O2-C3-C4 176°; O2-C3-C4-C5 52°,5.3
5,C1-O2-C3-C4 64°; O2-C3-C4-C5 176°,8.3

### COC[C@H](Cl)CC(C)(C)C

conformer,shape,energy above the lowest (kJ/mol)
1,C1-O2-C3-C4 -178°; O2-C3-C4-Cl5 -172°; C3-C4-C6-C7 -156°; C4-C6-C7-C8 -60°,0.0
2,C1-O2-C3-C4 77°; O2-C3-C4-Cl5 -176°; C3-C4-C6-C7 -152°; C4-C6-C7-C8 64°,2.2
3,C1-O2-C3-C4 177°; O2-C3-C4-Cl5 -62°; C3-C4-C6-C7 -150°; C4-C6-C7-C8 -56°,5.8
4,C1-O2-C3-C4 -177°; O2-C3-C4-Cl5 71°; C3-C4-C6-C7 -154°; C4-C6-C7-C8 62°,6.0
5,C1-O2-C3-C4 -178°; O2-C3-C4-Cl5 75°; C3-C4-C6-C7 -66°; C4-C6-C7-C8 -164°,6.7